## Enthalpies of isomers (calculated, gas phase, 298.15 K, from a machine-learned potential, ±1 kJ/mol)

### C9H17N3O

isomer: relative enthalpy (kJ/mol)
CO[C@H]1CCN(C#N)C[C@H]1N(C)C: 2.2
CO[C@H]1CCN(C#N)C[C@@H]1N(C)C: 0.0

### C11H19N2OP

C[C@H](O)c1ncncc1C[C@@H](C)P(C)C: 0.0
C[C@@H](Cc1cncnc1[C@H](C)O)P(C)C: 3.2

### C11H11N3S

Cc1nc(N)c(/N=C/c2ccccc2)s1: 0.0
Cc1nc(N)c(/N=C\c2ccccc2)s1: 7.3

### C5H5NO

C#CCCN=C=O: 141.4
CC#CCN=C=O: 144.4
C#CCC(=O)N=C: 207.8
N#C[C@H]1C=COC1: 94.0
C#CC1=NCCO1: 203.4
C#C/C=N/C(C)=O: 187.0
C#CCOCC#N: 243.1
O=Cn1cccc1: 0.0

### C8H11Cl

Cl/C=C/[C@H]1C[C@@H]1C1CC1: 7.4
Cl/C=C\[C@H]1C[C@H]1C1CC1: 3.6
Cl/C=C\[C@H]1C[C@@H]1C1CC1: 0.0
Cl/C=C/[C@H]1C[C@H]1C1CC1: 10.1

### C6H9N3O2

CN(/C=C\[N+](=O)[O-])CCC#N: 20.9
CN(/C=C/[N+](=O)[O-])CCC#N: 0.0

### C8H11F3O4S

CCO[C@]12OCOC[C@H]1O[C@@H](C(F)(F)F)S2: 4.6
CCO[C@]12OCOC[C@H]1O[C@H](C(F)(F)F)S2: 0.0
CCO[C@]12OCOC[C@@H]1O[C@@H](C(F)(F)F)S2: 24.3
CCO[C@]12OCOC[C@@H]1O[C@H](C(F)(F)F)S2: 23.6

### C7H15NO

COC[C@H]1N[C@H]1C(C)C: 3.4
COC[C@H]1N[C@@H]1C(C)C: 0.0